Computed conformers of C(=N\[C@]12CCCN[C@@H]1CCC2)/c1cnc2ccccc2n1 (gas phase, atoms numbered as in the SMILES, hydrogens last, from a machine-learned potential, ±0.004 eV)

| conformer | shape | ΔE (eV) |
| --- | --- | --- |
| 1 | C1-N2-C3-C4 -67°; N2-C1-C12-C13 5°; N2 on C3 axial; C11 on C3 equatorial; C9 on C8 equatorial | 0.000 |
| 2 | C1-N2-C3-C4 -119°; N2-C1-C12-C13 -2°; N2 on C3 axial; C11 on C3 equatorial; C9 on C8 equatorial | 0.001 |
| 3 | C1-N2-C3-C4 108°; N2-C1-C12-C13 -1°; N2 on C3 axial; C11 on C3 equatorial; C9 on C8 equatorial | 0.090 |
| 4 | C1-N2-C3-C4 -63°; N2-C1-C12-C13 -4°; N2 on C3 axial; C11 on C3 equatorial; C9 on C8 equatorial | 0.092 |
| 5 | C1-N2-C3-C4 -137°; N2-C1-C12-C13 3°; N2 on C3 axial; C11 on C3 equatorial; C9 on C8 equatorial | 0.098 |